Molecules relaxed and distorted, computed positions (Å). Atoms in the order of the SMILES, hydrogens last

Cc1ccc(C/C=C\Cl)cc1:

0.283 eV higher:
{"atoms": ["C", "C", "C", "C", "C", "C", "C", "C", "Cl", "C", "C", "H", "H", "H", "H", "H", "H", "H", "H", "H", "H", "H"],
 "positions": [[3.53, 0.891, 0.586], [2.064, 0.735, 0.328], [1.328, 1.554, -0.509], [-0.052, 1.336, -0.697], [-0.712, 0.317, -0.054], [-2.221, 0.142, -0.29], [-2.482, -1.165, -0.979], [-2.99, -2.265, -0.446], [-3.517, -2.351, 1.187], [0.015, -0.51, 0.82], [1.335, -0.305, 1.011], [3.755, 0.721, 1.6], [3.874, 1.873, 0.276], [4.101, 0.189, -0.022], [1.839, 2.342, -0.986], [-0.56, 2.073, -1.402], [-2.614, 0.951, -0.901], [-2.741, 0.148, 0.623], [-2.2, -1.258, -2.028], [-3.149, -3.149, -0.99], [-0.542, -1.298, 1.311], [1.896, -0.973, 1.67]]}

Relaxed:
{"atoms": ["C", "C", "C", "C", "C", "C", "C", "C", "Cl", "C", "C", "H", "H", "H", "H", "H", "H", "H", "H", "H", "H", "H"],
 "positions": [[3.522, 0.885, 0.557], [2.044, 0.713, 0.348], [1.332, 1.553, -0.503], [-0.034, 1.373, -0.711], [-0.722, 0.348, -0.071], [-2.201, 0.134, -0.29], [-2.469, -1.163, -0.989], [-3.001, -2.257, -0.453], [-3.512, -2.369, 1.197], [-0.011, -0.497, 0.783], [1.348, -0.314, 0.991], [3.79, 0.736, 1.602], [3.847, 1.88, 0.26], [4.084, 0.161, -0.033], [1.847, 2.359, -1.009], [-0.568, 2.042, -1.373], [-2.597, 0.954, -0.89], [-2.723, 0.145, 0.668], [-2.172, -1.238, -2.028], [-3.151, -3.172, -1.004], [-0.531, -1.301, 1.288], [1.88, -0.974, 1.663]]}

COC(=O)/C=N/Cc1ccc(C)cc1:

Relaxed:
{"atoms": ["C", "O", "C", "O", "C", "N", "C", "C", "C", "C", "C", "C", "C", "C", "H", "H", "H", "H", "H", "H", "H", "H", "H", "H", "H", "H", "H"],
 "positions": [[3.766, -1.424, -3.196], [2.505, -1.378, -2.518], [2.332, -2.35, -1.628], [3.141, -3.213, -1.385], [1.015, -2.297, -0.925], [0.156, -1.4, -1.168], [-1.082, -1.456, -0.403], [-1.265, -0.187, 0.387], [-1.467, -0.23, 1.76], [-1.648, 0.943, 2.49], [-1.624, 2.184, 1.863], [-1.843, 3.452, 2.638], [-1.409, 2.221, 0.482], [-1.232, 1.056, -0.247], [4.581, -1.348, -2.481], [3.763, -0.576, -3.869], [3.863, -2.355, -3.748], [0.878, -3.097, -0.193], [-1.893, -1.556, -1.127], [-1.114, -2.321, 0.268], [-1.483, -1.185, 2.27], [-1.801, 0.889, 3.56], [-1.156, 4.233, 2.315], [-1.699, 3.29, 3.704], [-2.857, 3.826, 2.492], [-1.376, 3.178, -0.023], [-1.052, 1.103, -1.313]]}

1.497 eV higher:
{"atoms": ["C", "O", "C", "O", "C", "N", "C", "C", "C", "C", "C", "C", "C", "C", "H", "H", "H", "H", "H", "H", "H", "H", "H", "H", "H", "H", "H"],
 "positions": [[3.753, -1.441, -3.193], [2.538, -1.368, -2.557], [2.35, -2.392, -1.62], [3.152, -3.24, -1.36], [1.022, -2.325, -0.867], [0.177, -1.414, -1.118], [-1.097, -1.442, -0.438], [-1.266, -0.188, 0.364], [-1.435, -0.274, 1.753], [-1.574, 0.949, 2.525], [-1.594, 2.143, 1.879], [-1.804, 3.459, 2.659], [-1.447, 2.178, 0.388], [-1.256, 1.092, -0.243], [4.567, -1.327, -2.463], [3.756, -0.51, -3.882], [3.85, -2.324, -3.748], [0.849, -3.155, -0.106], [-1.882, -1.505, -1.162], [-1.121, -2.268, 0.3], [-1.517, -1.187, 2.217], [-1.762, 0.9, 3.519], [-1.151, 4.227, 2.238], [-1.716, 3.291, 3.628], [-2.811, 3.869, 2.506], [-1.319, 3.167, 0.074], [-1.044, 1.11, -1.304]]}